Calculated bond lengths and angles (gas phase, atoms numbered as in the SMILES, hydrogens last)

O[C@@H]([C@@H]1C[C@H]2CC[C@H](S)C[C@@]23CCCC[C@H]13)[C@@H]1CCCCO1

{"bond": "O1-C2", "length_angstrom": 1.420}
{"bond": "C2-C3", "length_angstrom": 1.533}
{"bond": "C3-C4", "length_angstrom": 1.548}
{"bond": "C4-C5", "length_angstrom": 1.522}
{"bond": "C5-C6", "length_angstrom": 1.514}
{"bond": "C6-C7", "length_angstrom": 1.538}
{"bond": "C7-C8", "length_angstrom": 1.538}
{"bond": "C8-S9", "length_angstrom": 1.819}
{"bond": "C8-C10", "length_angstrom": 1.543}
{"bond": "C10-C11", "length_angstrom": 1.540}
{"bond": "C11-C12", "length_angstrom": 1.542}
{"bond": "C12-C13", "length_angstrom": 1.558}
{"bond": "C13-C14", "length_angstrom": 1.540}
{"bond": "C14-C15", "length_angstrom": 1.554}
{"bond": "C15-C16", "length_angstrom": 1.517}
{"bond": "C2-C17", "length_angstrom": 1.526}
{"bond": "C17-C18", "length_angstrom": 1.520}
{"bond": "C18-C19", "length_angstrom": 1.525}
{"bond": "C19-C20", "length_angstrom": 1.524}
{"bond": "C20-C21", "length_angstrom": 1.517}
{"bond": "C21-O22", "length_angstrom": 1.419}
{"bond": "C16-C3", "length_angstrom": 1.538}
{"bond": "O22-C17", "length_angstrom": 1.426}
{"bond": "C11-C5", "length_angstrom": 1.544}
{"bond": "C16-C11", "length_angstrom": 1.554}

{"angle": "O1-C2-C3", "value_degrees": 112.8}
{"angle": "O1-C2-C17", "value_degrees": 109.3}
{"angle": "C3-C2-C17", "value_degrees": 111.3}
{"angle": "C2-C3-C4", "value_degrees": 113.9}
{"angle": "C2-C3-C16", "value_degrees": 114.7}
{"angle": "C4-C3-C16", "value_degrees": 99.2}
{"angle": "C3-C4-C5", "value_degrees": 100.9}
{"angle": "C4-C5-C6", "value_degrees": 126.3}
{"angle": "C4-C5-C11", "value_degrees": 105.9}
{"angle": "C6-C5-C11", "value_degrees": 111.4}
{"angle": "C5-C6-C7", "value_degrees": 105.3}
{"angle": "C6-C7-C8", "value_degrees": 113.8}
{"angle": "C7-C8-S9", "value_degrees": 111.0}
{"angle": "C7-C8-C10", "value_degrees": 115.9}

O[C@@H]([C@@H]1C[C@H]2CC[C@H](S)C[C@@]23CCCC[C@H]13)[C@H]1CCCCO1

{"bond": "O1-C2", "length_angstrom": 1.421}
{"bond": "C2-C3", "length_angstrom": 1.520}
{"bond": "C3-C4", "length_angstrom": 1.554}
{"bond": "C4-C5", "length_angstrom": 1.524}
{"bond": "C5-C6", "length_angstrom": 1.514}
{"bond": "C6-C7", "length_angstrom": 1.542}
{"bond": "C7-C8", "length_angstrom": 1.542}
{"bond": "C8-S9", "length_angstrom": 1.819}
{"bond": "C8-C10", "length_angstrom": 1.542}
{"bond": "C10-C11", "length_angstrom": 1.538}
{"bond": "C11-C12", "length_angstrom": 1.540}
{"bond": "C12-C13", "length_angstrom": 1.542}
{"bond": "C13-C14", "length_angstrom": 1.540}
{"bond": "C14-C15", "length_angstrom": 1.540}
{"bond": "C15-C16", "length_angstrom": 1.519}
{"bond": "C2-C17", "length_angstrom": 1.526}
{"bond": "C17-C18", "length_angstrom": 1.521}
{"bond": "C18-C19", "length_angstrom": 1.526}
{"bond": "C19-C20", "length_angstrom": 1.523}
{"bond": "C20-C21", "length_angstrom": 1.516}
{"bond": "C21-O22", "length_angstrom": 1.418}
{"bond": "C16-C3", "length_angstrom": 1.539}
{"bond": "O22-C17", "length_angstrom": 1.429}
{"bond": "C11-C5", "length_angstrom": 1.544}
{"bond": "C16-C11", "length_angstrom": 1.551}

{"angle": "O1-C2-C3", "value_degrees": 107.5}
{"angle": "O1-C2-C17", "value_degrees": 109.7}
{"angle": "C3-C2-C17", "value_degrees": 114.2}
{"angle": "C2-C3-C4", "value_degrees": 112.9}
{"angle": "C2-C3-C16", "value_degrees": 117.2}
{"angle": "C4-C3-C16", "value_degrees": 98.8}
{"angle": "C3-C4-C5", "value_degrees": 101.1}
{"angle": "C4-C5-C6", "value_degrees": 127.2}
{"angle": "C4-C5-C11", "value_degrees": 106.1}
{"angle": "C6-C5-C11", "value_degrees": 110.9}
{"angle": "C5-C6-C7", "value_degrees": 105.1}
{"angle": "C6-C7-C8", "value_degrees": 114.9}
{"angle": "C7-C8-S9", "value_degrees": 110.8}
{"angle": "C7-C8-C10", "value_degrees": 115.6}

O[C@@H]([C@H]1C[C@@H]2CC[C@H](S)C[C@]23CCCC[C@@H]13)[C@H]1CCCCO1

{"bond": "O1-C2", "length_angstrom": 1.423}
{"bond": "C2-C3", "length_angstrom": 1.534}
{"bond": "C3-C4", "length_angstrom": 1.550}
{"bond": "C4-C5", "length_angstrom": 1.522}
{"bond": "C5-C6", "length_angstrom": 1.515}
{"bond": "C6-C7", "length_angstrom": 1.551}
{"bond": "C7-C8", "length_angstrom": 1.536}
{"bond": "C8-S9", "length_angstrom": 1.823}
{"bond": "C8-C10", "length_angstrom": 1.548}
{"bond": "C10-C11", "length_angstrom": 1.547}
{"bond": "C11-C12", "length_angstrom": 1.541}
{"bond": "C12-C13", "length_angstrom": 1.559}
{"bond": "C13-C14", "length_angstrom": 1.541}
{"bond": "C14-C15", "length_angstrom": 1.552}
{"bond": "C15-C16", "length_angstrom": 1.516}
{"bond": "C2-C17", "length_angstrom": 1.524}
{"bond": "C17-C18", "length_angstrom": 1.520}
{"bond": "C18-C19", "length_angstrom": 1.525}
{"bond": "C19-C20", "length_angstrom": 1.523}
{"bond": "C20-C21", "length_angstrom": 1.516}
{"bond": "C21-O22", "length_angstrom": 1.420}
{"bond": "C16-C3", "length_angstrom": 1.543}
{"bond": "O22-C17", "length_angstrom": 1.426}
{"bond": "C11-C5", "length_angstrom": 1.541}
{"bond": "C16-C11", "length_angstrom": 1.554}

{"angle": "O1-C2-C3", "value_degrees": 111.1}
{"angle": "O1-C2-C17", "value_degrees": 109.5}
{"angle": "C3-C2-C17", "value_degrees": 113.0}
{"angle": "C2-C3-C4", "value_degrees": 112.4}
{"angle": "C2-C3-C16", "value_degrees": 118.9}
{"angle": "C4-C3-C16", "value_degrees": 98.8}
{"angle": "C3-C4-C5", "value_degrees": 101.0}
{"angle": "C4-C5-C6", "value_degrees": 123.8}
{"angle": "C4-C5-C11", "value_degrees": 106.0}
{"angle": "C6-C5-C11", "value_degrees": 111.9}
{"angle": "C5-C6-C7", "value_degrees": 108.0}
{"angle": "C6-C7-C8", "value_degrees": 111.9}
{"angle": "C7-C8-S9", "value_degrees": 106.9}
{"angle": "C7-C8-C10", "value_degrees": 113.9}

O[C@@H]([C@@H]1CCCS1)[C@@]12CC[C@@H]1CCO2

{"bond": "O1-C2", "length_angstrom": 1.415}
{"bond": "C2-C3", "length_angstrom": 1.533}
{"bond": "C3-C4", "length_angstrom": 1.531}
{"bond": "C4-C5", "length_angstrom": 1.523}
{"bond": "C5-C6", "length_angstrom": 1.523}
{"bond": "C6-S7", "length_angstrom": 1.823}
{"bond": "C2-C8", "length_angstrom": 1.516}
{"bond": "C8-C9", "length_angstrom": 1.551}
{"bond": "C9-C10", "length_angstrom": 1.547}
{"bond": "C10-C11", "length_angstrom": 1.547}
{"bond": "C11-C12", "length_angstrom": 1.523}
{"bond": "C12-C13", "length_angstrom": 1.524}
{"bond": "C13-O14", "length_angstrom": 1.425}
{"bond": "S7-C3", "length_angstrom": 1.836}
{"bond": "C11-C8", "length_angstrom": 1.556}
{"bond": "O14-C8", "length_angstrom": 1.420}

{"angle": "O1-C2-C3", "value_degrees": 113.0}
{"angle": "O1-C2-C8", "value_degrees": 106.9}
{"angle": "C3-C2-C8", "value_degrees": 113.8}
{"angle": "C2-C3-C4", "value_degrees": 116.8}
{"angle": "C2-C3-S7", "value_degrees": 108.9}
{"angle": "C4-C3-S7", "value_degrees": 105.3}
{"angle": "C3-C4-C5", "value_degrees": 108.3}
{"angle": "C4-C5-C6", "value_degrees": 105.9}
{"angle": "C5-C6-S7", "value_degrees": 106.0}
{"angle": "C6-S7-C3", "value_degrees": 94.8}
{"angle": "C2-C8-C9", "value_degrees": 119.2}
{"angle": "C2-C8-C11", "value_degrees": 117.3}
{"angle": "C2-C8-O14", "value_degrees": 107.7}
{"angle": "C9-C8-C11", "value_degrees": 89.8}